## Deprotonation enthalpy by substituent, computed (isolated molecules, 298.15 K, ±0.02 eV)

{"substituent": "acetyl", "molecule": "CC(=O)COC(=O)C(O)C#N", "product": "CC(=O)COC(=O)C([O-])C#N", "deprotonation_enthalpy_ev": 14.823}
{"substituent": "ethyl", "molecule": "CCCOC(=O)C(O)C#N", "product": "CCCOC(=O)C([O-])C#N", "deprotonation_enthalpy_ev": 15.166}
{"substituent": "mercapto", "molecule": "N#CC(O)C(=O)OCS", "product": "N#CC([O-])C(=O)OCS", "deprotonation_enthalpy_ev": 15.075}
{"substituent": "amino", "molecule": "N#CC(O)C(=O)OCN", "product": "N#CC([O-])C(=O)OCN", "deprotonation_enthalpy_ev": 15.176}
{"substituent": "isopropyl", "molecule": "CC(C)COC(=O)C(O)C#N", "product": "CC(C)COC(=O)C([O-])C#N", "deprotonation_enthalpy_ev": 15.145}
{"substituent": "carboxy", "molecule": "N#CC(O)C(=O)OCC(=O)O", "product": "N#CC([O-])C(=O)OCC(=O)O", "deprotonation_enthalpy_ev": 14.881}
{"substituent": "methylsulfonyl", "molecule": "CS(=O)(=O)COC(=O)C(O)C#N", "product": "CS(=O)(=O)COC(=O)C([O-])C#N", "deprotonation_enthalpy_ev": 14.735}
{"substituent": "hydroxy", "molecule": "N#CC(O)C(=O)OCO", "product": "N#CC([O-])C(=O)OCO", "deprotonation_enthalpy_ev": 14.452}
{"substituent": "trifluoromethyl", "molecule": "N#CC(O)C(=O)OCC(F)(F)F", "product": "N#CC([O-])C(=O)OCC(F)(F)F", "deprotonation_enthalpy_ev": 14.826}
{"substituent": "benzyl", "molecule": "N#CC(O)C(=O)OCCc1ccccc1", "product": "N#CC([O-])C(=O)OCCc1ccccc1", "deprotonation_enthalpy_ev": 14.957}
{"substituent": "cyano", "molecule": "N#CCOC(=O)C(O)C#N", "product": "N#CCOC(=O)C([O-])C#N", "deprotonation_enthalpy_ev": 14.684}
{"substituent": "aminomethyl", "molecule": "N#CC(O)C(=O)OCCN", "product": "N#CC([O-])C(=O)OCCN", "deprotonation_enthalpy_ev": 14.983}